**Calculated conformers (gas phase, atoms numbered as in the SMILES, hydrogens last, ±0.4 kJ/mol)**

**C[C@@H](NO)C(=O)c1snnc1[C@@H](N)C#CCCO**

conformer	shape	relative energy (kJ/mol)
1	C1-C2-N3-O4 169°; C2-N3-O4-H24 112°; C1-C2-C5-O6 -52°; C2-C5-C7-S8 145°; N10-C11-C12-N13 135°; hydrogen bond O4-H···O18 2.00 Å	0.0
2	C1-C2-N3-O4 -168°; C2-N3-O4-H24 -140°; C1-C2-C5-O6 92°; C2-C5-C7-S8 -168°; N10-C11-C12-N13 -49°; hydrogen bond O4-H···O18 1.94 Å	10.8
3	C1-C2-N3-O4 78°; C2-N3-O4-H24 -120°; C1-C2-C5-O6 6°; C2-C5-C7-S8 127°; N10-C11-C12-N13 138°	12.0
4	C1-C2-N3-O4 57°; C2-N3-O4-H24 131°; C1-C2-C5-O6 9°; C2-C5-C7-S8 116°; N10-C11-C12-N13 148°	12.2
5	C1-C2-N3-O4 -61°; C2-N3-O4-H24 -126°; C1-C2-C5-O6 15°; C2-C5-C7-S8 -6°; N10-C11-C12-N13 -8°; hydrogen bond N3-H···O18 2.20 Å	12.3

**C[C@@H](NO)[C@@](C)(C#N)Nc1cc2oncc2nn1**

conformer	shape	relative energy (kJ/mol)
1	C1-C2-N3-O4 -152°; C2-N3-O4-H24 -139°; C1-C2-C5-C6 -61°; C2-C5-N9-C10 173°; C5-N9-C10-C11 28°; hydrogen bond N9-H···O4 2.01 Å	0.0
2	C1-C2-N3-O4 177°; C2-N3-O4-H24 125°; C1-C2-C5-C6 -74°; C2-C5-N9-C10 177°; C5-N9-C10-C11 30°; hydrogen bond N9-H···O4 2.01 Å	3.9
3	C1-C2-N3-O4 -62°; C2-N3-O4-H24 -126°; C1-C2-C5-C6 176°; C2-C5-N9-C10 174°; C5-N9-C10-C11 32°	7.0
4	C1-C2-N3-O4 -69°; C2-N3-O4-H24 123°; C1-C2-C5-C6 -57°; C2-C5-N9-C10 -77°; C5-N9-C10-C11 -160°	7.5
5	C1-C2-N3-O4 49°; C2-N3-O4-H24 105°; C1-C2-C5-C6 -47°; C2-C5-N9-C10 79°; C5-N9-C10-C11 -177°; hydrogen bond O4-H···N18 1.96 Å	8.0